# Proton affinities of CC(CS(C)(=O)=O)OC(=O)CC1CCC1 (computed, gas phase, 298.15 K, machine-learned potential, ±3 kJ/mol)

ion formed                        atom  proton affinity (kJ/mol)
CC(CS(C)(=O)=O)OC(=[OH+])CC1CCC1  O     888
CC(CS(C)(=O)=O)[OH+]C(=O)CC1CCC1  O     822